**Computed geometry (gas phase, Å, at the energy minimum)**

21
C3H9BN2O4S2
C -0.045 -0.247 -0.181
H -0.966 1.062 -1.648
O -0.686 -2.768 -0.194
H 2.125 1.936 -0.376
S -1.201 -1.525 -0.660
H -3.031 -0.382 -0.099
B 0.278 2.390 -0.221
O -0.684 3.258 0.181
O -1.499 -1.314 -2.041
H 1.221 -2.542 1.296
N -2.565 -1.235 0.176
H -0.312 4.045 0.584
N 0.946 0.105 -1.187
H 0.751 -0.417 -2.038
S 0.432 -0.275 1.528
H 2.417 -1.341 0.726
C 1.680 -1.578 1.488
H -2.437 -1.324 1.174
O 1.592 2.675 -0.064
C -0.169 1.047 -0.913
H 2.153 -1.570 2.467

Structure: CS[C@]1(S(N)(=O)=O)N[C@@H]1B(O)O